Computed isomers of C8H4ClNO3 (gas phase, 298.15 K, machine-learned potential, ±2 kJ/mol)

isomer                         enthalpy above the lowest of these (kJ/mol)
O=[N+]([O-])c1cc2ccc(Cl)cc2o1  17
O=[N+]([O-])c1ccc2cc(Cl)oc2c1  0